# Reaction enthalpies from bond strengths, calculated (isolated molecules, 298.15 K, bond dissociation enthalpies in kJ/mol, ±2 kJ/mol)

CCc1cscc1[N+](=O)[O-] + N (ammonia) -> Nc1cscc1[N+](=O)[O-] + CC (ethane); broken C-C in CCc1cscc1[N+](=O)[O-] 449.5, N-H in N (ammonia) 448.6; formed C-N in Nc1cscc1[N+](=O)[O-] 455.9, C-H in CC (ethane) 422.8; ΔH 898.1 - 878.7 = 19.4 kJ/mol